Geometry (computed, gas phase, Å, at the energy minimum)

**NN[C@H]1C[C@@](C(N)=O)(S(=O)(=O)c2cnccn2)CC[C@H]1SC(=O)O, C12H17N5O5S2**

Rotational constants (GHz): 0.249, 0.197, 0.147

41
C12H17N5O5S2
N 0.075 -2.143 -3.183
N 0.701 -0.910 -2.827
C -0.159 -0.129 -1.954
C -0.532 -0.837 -0.649
C -1.498 0.015 0.192
C -2.901 0.058 -0.476
N -3.513 -1.136 -0.648
O -3.360 1.106 -0.881
S -1.704 -0.785 1.807
O -2.069 -2.163 1.575
O -2.515 0.047 2.636
C -0.060 -0.875 2.511
C 0.622 -2.087 2.494
N 1.835 -2.200 3.042
C 2.332 -1.097 3.597
C 1.635 0.109 3.616
N 0.428 0.227 3.071
C -0.978 1.441 0.408
C -0.510 2.100 -0.888
C 0.468 1.232 -1.669
S 2.040 0.993 -0.760
C 2.832 2.499 -1.218
O 2.387 3.358 -1.926
O 4.045 2.550 -0.635
H 0.383 -2.903 -2.587
H 0.357 -2.362 -4.128
H 1.599 -1.067 -2.382
H -1.075 0.062 -2.519
H -0.982 -1.802 -0.875
H 0.384 -1.020 -0.077
H -3.233 -1.928 -0.091
H -4.450 -1.103 -1.008
H 0.182 -2.965 2.046
H 3.315 -1.173 4.043
H 2.056 0.992 4.077
H -0.145 1.409 1.110
H -1.765 2.036 0.864
H -0.044 3.057 -0.657
H -1.369 2.296 -1.528
H 0.745 1.708 -2.607
H 4.440 3.386 -0.914

**C[Si](C)(C)[C@]1(C(F)(F)F)CC[C@H]2CCCC[C@H]2C1, C14H25F3Si**

Rotational constants (GHz): 0.588, 0.289, 0.253

43
C14H25F3Si
C -0.705 -1.997 -3.082
Si -1.510 -1.373 -1.518
C -2.270 0.301 -1.869
C -2.869 -2.540 -0.992
C -0.218 -1.160 -0.111
C 0.641 -2.398 -0.002
F 1.474 -2.383 1.057
F 1.426 -2.563 -1.081
F -0.087 -3.523 0.119
C -0.981 -0.937 1.221
C -0.170 -0.199 2.286
C 0.374 1.164 1.804
C 1.823 1.343 2.262
C 2.453 2.630 1.746
C 2.377 2.684 0.225
C 0.926 2.576 -0.229
C 0.230 1.313 0.281
C 0.712 0.047 -0.422
H 0.149 -1.384 -3.371
H -0.356 -3.022 -2.972
H -1.429 -1.970 -3.898
H -1.533 1.036 -2.192
H -2.995 0.184 -2.677
H -2.803 0.708 -1.009
H -3.349 -2.214 -0.069
H -2.491 -3.549 -0.838
H -3.636 -2.580 -1.767
H -1.319 -1.899 1.608
H -1.889 -0.365 1.014
H 0.664 -0.828 2.593
H -0.793 -0.061 3.170
H -0.216 1.967 2.258
H 2.415 0.492 1.911
H 1.856 1.307 3.353
H 1.922 3.492 2.162
H 3.489 2.703 2.082
H 2.964 1.864 -0.197
H 2.816 3.610 -0.149
H 0.858 2.613 -1.319
H 0.382 3.447 0.150
H -0.834 1.426 0.061
H 1.731 -0.181 -0.101
H 0.773 0.219 -1.500

**C[Si](C)(C)[C@]1(C(F)(F)F)CC[C@@H]2CCCC[C@H]2C1, C14H25F3Si**

Rotational constants (GHz): 0.599, 0.268, 0.245

43
C14H25F3Si
C -1.434 -2.160 0.854
Si -1.608 -0.432 1.553
C -3.372 -0.303 2.155
C -0.450 -0.271 3.011
C -1.198 0.959 0.264
C -1.990 2.198 0.638
F -1.814 2.539 1.930
F -1.648 3.282 -0.080
F -3.311 2.043 0.455
C -1.580 0.603 -1.192
C -0.623 -0.379 -1.862
C 0.839 0.026 -1.736
C 1.763 -1.013 -2.360
C 3.230 -0.621 -2.223
C 3.594 -0.378 -0.762
C 2.672 0.663 -0.136
C 1.205 0.271 -0.271
C 0.296 1.340 0.320
H -2.105 -2.333 0.012
H -1.718 -2.858 1.645
H -0.420 -2.410 0.542
H -3.561 -1.130 2.844
H -3.566 0.629 2.683
H -4.087 -0.381 1.337
H 0.591 -0.443 2.733
H -0.521 0.715 3.471
H -0.717 -1.013 3.766
H -1.579 1.529 -1.775
H -2.600 0.216 -1.232
H -0.742 -1.377 -1.439
H -0.890 -0.460 -2.919
H 0.985 0.978 -2.265
H 1.597 -1.974 -1.860
H 1.501 -1.158 -3.411
H 3.411 0.294 -2.795
H 3.870 -1.394 -2.651
H 4.634 -0.062 -0.676
H 3.501 -1.317 -0.209
H 2.823 1.628 -0.632
H 2.920 0.808 0.918
H 1.059 -0.674 0.271
H 0.593 1.563 1.346
H 0.448 2.257 -0.258